Computed bond lengths and angles (isolated molecules, atoms numbered as in the SMILES, hydrogens last)

**CSc1nnc(C(=O)O[C@@H](C(C)C)C(F)(F)P(C)C)[nH]1**

bond: length (Å)
C1-S2: 1.801
S2-C3: 1.735
C3:N4: 1.318
N4:N5: 1.378
N5:C6: 1.307
C6-C7: 1.472
C7=O8: 1.206
C7-O9: 1.331
O9-C10: 1.436
C10-C11: 1.527
C11-C12: 1.526
C11-C13: 1.527
C10-C14: 1.527
C14-F15: 1.372
C14-F16: 1.374
C14-P17: 1.880
P17-C18: 1.834
P17-C19: 1.832
C6:N20: 1.363
N20:C3: 1.356

angle: value (degrees)
C1-S2-C3: 98.2
S2-C3-N4: 126.8
S2-C3-N20: 122.8
N4-C3-N20: 110.4
C3-N4-N5: 107.2
N4-N5-C6: 107.1
N5-C6-C7: 128.9
N5-C6-N20: 110.7
C7-C6-N20: 120.4
C6-C7-O8: 121.8
C6-C7-O9: 111.3
O8-C7-O9: 126.9
C7-O9-C10: 117.8
O9-C10-C11: 109.6

**CSc1nnc(C(C)C)s1**

bond: length (Å)
C1-S2: 1.800
S2-C3: 1.739
C3:N4: 1.300
N4:N5: 1.376
N5:C6: 1.296
C6-C7: 1.497
C7-C8: 1.527
C7-C9: 1.527
C6:S10: 1.740
S10:C3: 1.731

angle: value (degrees)
C1-S2-C3: 98.7
S2-C3-N4: 124.8
S2-C3-S10: 120.8
N4-C3-S10: 114.4
C3-N4-N5: 112.1
N4-N5-C6: 113.4
N5-C6-C7: 123.6
N5-C6-S10: 113.5
C7-C6-S10: 122.9
C6-C7-C8: 111.2
C6-C7-C9: 111.2
C8-C7-C9: 111.3
C6-S10-C3: 86.6